## Computed binding of pairs of molecules (isolated molecules, best geometry found, against the relaxed molecules far apart, from a machine-learned potential, ±0.1 kcal/mol)

pair: binding energy (kcal/mol); closest contact
- C1=NCCO1 with COC=O (methyl formate): 5.6; N···H 2.54 Å
- CC(=O)[C@@H](O)Cl with N#Cc1ccccc1 (benzonitrile): 5.6; H···N 2.08 Å